Computed positions (Å), relaxed molecules. Atoms in no particular order

atom	x (Å)	y (Å)	z (Å)
N1	0.74	-1.02	0.52
C2	1.25	-0.65	-0.78
H3	-1.96	3.35	-0.27
H4	-3.31	2.39	0.41
H5	1.12	1.73	0.69
O6	1.78	1.60	-0.01
H7	-0.18	-1.77	2.76
H8	1.74	1.03	-1.94
H9	-2.94	2.28	-1.33
H10	2.30	-0.95	-0.82
C11	-0.25	1.36	-1.34
H12	-0.56	-3.41	2.19
O13	-0.68	1.43	1.27
C14	0.69	-2.33	0.86
H15	0.63	-2.22	-1.64
C16	-2.52	2.42	-0.34
C17	1.16	0.86	-1.03
H18	-0.19	2.44	-1.50
O19	0.53	-1.27	-1.81
S20	-1.41	1.06	0.01
O21	1.02	-3.21	0.07
H22	0.45	-0.31	1.18
H23	1.04	-3.05	2.82
C24	0.21	-2.64	2.25
H25	-0.65	0.87	-2.22

Bonds of each atom but hydrogen, with their lengths:
N1: C2 1.44, C14 1.35, H22 1.01
C2: N1 1.44, H10 1.09, C17 1.53, O19 1.40
O6: H5 0.97, C17 1.40
C11: C17 1.53, H18 1.09, S20 1.81, H25 1.08
O13: S20 1.50
C14: N1 1.35, O21 1.23, C24 1.50
C16: H3 1.09, H4 1.09, H9 1.08, S20 1.79
C17: C2 1.53, O6 1.40, H8 1.09, C11 1.53
O19: C2 1.40, H15 0.97
S20: C11 1.81, O13 1.50, C16 1.79
O21: C14 1.23
C24: H7 1.08, H12 1.09, C14 1.50, H23 1.09

Double bonds: O13=S20, C14=O21

SMILES: CC(=O)N[C@@H](O)[C@H](O)C[S@](C)=O

Atoms in the order of the SMILES: C24, C14, O21, N1, C2, O19, C17, O6, C11, S20, C16, O13

---

atom	x (Å)	y (Å)	z (Å)
C1	0.08	-2.82	-1.76
H2	-0.31	-3.31	-0.88
C3	0.40	-1.36	0.91
H4	-0.06	-0.05	2.61
C5	-2.40	2.27	-0.34
H6	0.14	-3.42	-2.66
H7	1.63	1.73	1.37
H8	-3.22	2.21	-1.04
C9	-1.26	1.42	-0.37
C10	0.96	-1.66	-1.60
H11	2.35	-1.55	-0.02
H12	-1.12	0.63	-1.10
S13	-0.90	3.01	1.59
H14	-0.63	-1.27	0.55
H15	0.52	-2.34	1.37
C16	0.93	1.00	0.96
C17	-0.35	1.70	0.62
H18	-3.06	3.95	0.92
H19	1.64	-1.42	-2.41
O20	2.12	0.98	-1.17
O21	-0.42	-1.49	-1.96
C22	0.72	-0.21	1.87
H23	1.65	-0.43	2.41
C24	-2.34	3.18	0.67
C25	1.55	0.39	-0.30
C26	1.36	-1.13	-0.26

Bonds of each atom but hydrogen, with their lengths:
C1: H2 1.08, H6 1.08, C10 1.46, O21 1.43
C3: H14 1.09, H15 1.09, C22 1.53, C26 1.53
C5: H8 1.08, C9 1.42, C24 1.36
C9: C5 1.42, H12 1.08, C17 1.37
C10: C1 1.46, H19 1.08, O21 1.44, C26 1.50
S13: C17 1.72, C24 1.72
C16: H7 1.09, C17 1.50, C22 1.53, C25 1.53
C17: C9 1.37, S13 1.72, C16 1.50
O20: C25 1.20
O21: C1 1.43, C10 1.44
C22: C3 1.53, H4 1.09, C16 1.53, H23 1.10
C24: C5 1.36, S13 1.72, H18 1.08
C25: C16 1.53, O20 1.20, C26 1.53
C26: C3 1.53, C10 1.50, H11 1.10, C25 1.53

Double bond: O20=C25
Aromatic bonds: C5:C9, C5:C24, C9:C17, S13:C17, S13:C24

SMILES: O=C1[C@H]([C@H]2CO2)CC[C@@H]1c1cccs1

Atoms in the order of the SMILES: O20, C25, C26, C10, C1, O21, C3, C22, C16, C17, C9, C5, C24, S13

---

atom	x (Å)	y (Å)	z (Å)
C1	0.17	0.65	0.21
H2	0.59	0.16	-2.47
H3	-0.49	-2.18	2.89
H4	-1.55	1.58	-0.76
H5	-0.96	-1.40	-1.29
C6	-0.43	0.50	-2.30
C7	-1.36	-0.44	-1.59
O8	2.49	1.22	0.93
H9	-1.73	-0.19	2.65
H10	0.76	0.03	2.10
C11	-0.84	0.78	-0.88
N12	-1.12	-2.10	2.10
H13	2.65	-0.54	-0.24
H14	3.49	0.95	-0.93
C15	-0.04	0.03	1.38
C16	-1.30	-0.68	1.77
H17	-2.04	-0.61	0.98
C18	1.48	1.31	-0.06
H19	-0.83	1.13	-3.08
H20	1.41	2.29	-0.54
H21	-0.67	-2.57	1.33
C22	2.70	0.54	-0.31
H23	-2.39	-0.45	-1.89

Bonds of each atom but hydrogen, with their lengths:
C1: C11 1.49, C15 1.34, C18 1.49
C6: H2 1.09, C7 1.50, C11 1.50, H19 1.08
C7: H5 1.08, C6 1.50, C11 1.50, H23 1.07
O8: C18 1.42, C22 1.43
C11: C1 1.49, H4 1.08, C6 1.50, C7 1.50
N12: H3 1.01, C16 1.47, H21 1.01
C15: C1 1.34, H10 1.08, C16 1.50
C16: H9 1.10, N12 1.47, C15 1.50, H17 1.08
C18: C1 1.49, O8 1.42, H20 1.09, C22 1.46
C22: O8 1.43, H13 1.08, H14 1.08, C18 1.46

Double bond: C1=C15

SMILES: NC/C=C(\C1CC1)[C@@H]1CO1

Atoms in the order of the SMILES: N12, C16, C15, C1, C11, C6, C7, C18, C22, O8

---

atom	x (Å)	y (Å)	z (Å)
H1	-1.70	-2.97	0.47
H2	1.70	3.99	-1.90
H3	-0.31	-2.64	2.52
H4	-0.79	2.17	-1.91
F5	1.07	-3.87	0.69
H6	-2.86	-1.85	-1.41
H7	0.83	0.46	0.93
N8	-0.29	1.87	-1.09
C9	-0.36	-1.33	0.82
H10	0.80	-1.27	2.63
C11	0.76	4.03	-1.35
H12	-0.06	4.20	-2.06
F13	2.42	-2.19	0.80
C14	-0.63	0.58	-0.63
F15	2.12	-3.45	2.53
H16	-2.18	0.41	-2.11
C17	0.62	2.75	-0.57
C18	0.36	-2.00	1.95
C19	-2.05	-1.35	-0.89
C20	0.03	-0.05	0.43
H21	0.81	4.86	-0.65
C22	-1.40	-1.98	0.16
C23	1.50	-2.88	1.48
O24	1.28	2.54	0.43
C25	-1.67	-0.08	-1.29

Bonds of each atom but hydrogen, with their lengths:
F5: C23 1.34
N8: H4 1.01, C14 1.41, C17 1.37
C9: C18 1.50, C20 1.39, C22 1.39
C11: H2 1.09, H12 1.10, C17 1.51, H21 1.09
F13: C23 1.34
C14: N8 1.41, C20 1.40, C25 1.40
F15: C23 1.35
C17: N8 1.37, C11 1.51, O24 1.22
C18: H3 1.09, C9 1.50, H10 1.09, C23 1.51
C19: H6 1.08, C22 1.39, C25 1.38
C20: H7 1.07, C9 1.39, C14 1.40
C22: H1 1.08, C9 1.39, C19 1.39
C23: F5 1.34, F13 1.34, F15 1.35, C18 1.51
O24: C17 1.22
C25: C14 1.40, H16 1.08, C19 1.38

Double bond: C17=O24
Aromatic bonds: C9:C20, C9:C22, C14:C20, C14:C25, C19:C22, C19:C25

SMILES: CC(=O)Nc1cccc(CC(F)(F)F)c1

Atoms in the order of the SMILES: C11, C17, O24, N8, C14, C25, C19, C22, C9, C18, C23, F13, F5, F15, C20

---

atom	x (Å)	y (Å)	z (Å)
H1	1.38	0.30	-1.98
C2	1.58	-1.09	2.38
H3	-0.66	0.04	1.61
H4	-2.44	0.04	-1.13
H5	1.90	-0.93	0.27
C6	0.30	0.43	-2.05
C7	1.36	-0.39	1.06
C8	-0.10	-0.20	0.71
O9	0.72	-1.24	3.21
H10	-2.70	1.30	0.09
Br11	-0.84	-1.95	0.18
P12	-0.35	1.17	-0.51
H13	1.85	0.59	1.15
H14	-0.16	-0.54	-2.26
H15	-2.41	1.75	-1.59
H16	0.10	1.12	-2.87
H17	2.61	-1.44	2.56
C18	-2.15	1.04	-0.82

Bonds of each atom but hydrogen, with their lengths:
C2: C7 1.51, O9 1.20, H17 1.10
C6: H1 1.09, P12 1.83, H14 1.09, H16 1.09
C7: C2 1.51, H5 1.10, C8 1.51, H13 1.10
C8: H3 1.09, C7 1.51, Br11 1.97, P12 1.85
O9: C2 1.20
Br11: C8 1.97
P12: C6 1.83, C8 1.85, C18 1.83
C18: H4 1.09, H10 1.09, P12 1.83, H15 1.08

Double bond: C2=O9

SMILES: CP(C)[C@@H](Br)CC=O

Atoms in the order of the SMILES: C6, P12, C18, C8, Br11, C7, C2, O9

---

atom	x (Å)	y (Å)	z (Å)
F1	2.43	0.15	-2.73
H2	0.58	-0.82	1.32
C3	-1.06	-0.38	2.65
C4	1.04	0.28	-2.68
H5	0.62	-1.06	-0.98
H6	0.64	-0.40	-3.43
C7	0.54	-0.04	-1.32
C8	-0.45	-0.48	1.27
H9	-2.09	-0.05	2.59
H10	-1.01	-1.17	0.64
H11	-0.50	0.33	3.26
H12	-0.04	1.95	-0.91
H13	-1.03	-1.35	3.14
H14	0.80	1.31	-2.95
O15	-0.49	0.82	0.69
C16	0.02	0.93	-0.55

Bonds of each atom but hydrogen, with their lengths:
F1: C4 1.40
C3: C8 1.51, H9 1.08, H11 1.09, H13 1.09
C4: F1 1.40, H6 1.09, C7 1.48, H14 1.09
C7: C4 1.48, H5 1.08, C16 1.34
C8: H2 1.09, C3 1.51, H10 1.09, O15 1.42
O15: C8 1.42, C16 1.35
C16: C7 1.34, H12 1.08, O15 1.35

Double bond: C7=C16

SMILES: CCO/C=C/CF

Atoms in the order of the SMILES: C3, C8, O15, C16, C7, C4, F1

---

atom	x (Å)	y (Å)	z (Å)
H1	-1.67	-0.43	-0.97
O2	1.15	-0.31	2.16
C3	1.21	-0.46	-0.19
O4	0.19	1.79	-2.16
H5	1.43	0.60	-0.22
H6	-2.99	1.33	-1.51
H7	1.22	-0.16	4.17
H8	0.43	-1.65	3.57
H9	-0.43	-0.10	3.49
N10	3.45	-1.81	-0.27
O11	-0.59	-1.33	1.17
H12	-2.32	2.52	-2.64
H13	0.92	-0.63	-2.31
H14	-2.08	2.73	-0.91
C15	0.47	-0.76	1.11
C16	0.54	-0.58	3.43
C17	-0.84	1.25	-1.80
C18	0.35	-0.83	-1.40
C19	-2.15	1.99	-1.70
H20	0.09	-1.89	-1.37
N21	-0.87	-0.06	-1.44
C22	2.48	-1.20	-0.22

Bonds of each atom but hydrogen, with their lengths:
O2: C15 1.33, C16 1.43
C3: H5 1.08, C15 1.53, C18 1.53, C22 1.47
O4: C17 1.22
N10: C22 1.15
O11: C15 1.21
C15: O2 1.33, C3 1.53, O11 1.21
C16: O2 1.43, H7 1.09, H8 1.08, H9 1.08
C17: O4 1.22, C19 1.51, N21 1.36
C18: C3 1.53, H13 1.09, H20 1.09, N21 1.44
C19: H6 1.09, H12 1.09, H14 1.08, C17 1.51
N21: H1 1.00, C17 1.36, C18 1.44
C22: C3 1.47, N10 1.15

Double bonds: O4=C17, O11=C15
Triple bond: N10#C22

SMILES: COC(=O)[C@@H](C#N)CNC(C)=O

Atoms in the order of the SMILES: C16, O2, C15, O11, C3, C22, N10, C18, N21, C17, C19, O4

---

atom	x (Å)	y (Å)	z (Å)
H1	-0.74	-2.89	-5.90
H2	1.68	-2.56	-1.86
H3	-0.23	-1.31	-6.46
H4	0.89	-3.18	-4.11
H5	2.29	1.05	3.54
C6	0.51	-0.77	-1.76
C7	0.99	-0.44	-0.42
P8	0.21	1.07	4.80
H9	1.72	2.70	3.85
C10	0.84	1.79	2.15
C11	-1.12	2.33	4.65
C12	-0.84	-0.31	-3.71
H13	-1.55	0.32	-4.22
C14	0.53	-2.27	-3.65
H15	-0.77	3.28	5.05
O16	0.15	2.67	1.73
H17	0.16	-1.08	3.66
C18	-0.83	-1.82	-5.72
C19	-0.41	0.05	-2.44
C20	-0.38	-1.47	-4.33
H21	-0.77	0.95	-1.96
C22	0.97	-1.93	-2.38
N23	0.56	0.60	0.19
C24	-0.58	-0.30	3.87
H25	-1.87	-1.54	-5.88
H26	-1.03	0.02	2.93
O27	1.19	0.67	1.45
C28	1.42	1.70	3.53
H29	-1.43	2.48	3.62
H30	-1.35	-0.74	4.50
H31	1.73	-1.09	0.04
H32	-1.96	2.00	5.24

Bonds of each atom but hydrogen, with their lengths:
C6: C7 1.46, C19 1.41, C22 1.39
C7: C6 1.46, N23 1.28, H31 1.09
P8: C11 1.84, C24 1.83, C28 1.86
C10: O16 1.19, O27 1.37, C28 1.50
C11: P8 1.84, H15 1.09, H29 1.09, H32 1.08
C12: H13 1.08, C19 1.39, C20 1.39
C14: H4 1.08, C20 1.39, C22 1.39
O16: C10 1.19
C18: H1 1.09, H3 1.08, C20 1.50, H25 1.09
C19: C6 1.41, C12 1.39, H21 1.08
C20: C12 1.39, C14 1.39, C18 1.50
C22: H2 1.08, C6 1.39, C14 1.39
N23: C7 1.28, O27 1.41
C24: P8 1.83, H17 1.10, H26 1.09, H30 1.09
O27: C10 1.37, N23 1.41
C28: H5 1.09, P8 1.86, H9 1.09, C10 1.50

Double bonds: C7=N23, C10=O16
Aromatic bonds: C6:C19, C6:C22, C12:C19, C12:C20, C14:C20, C14:C22

SMILES: Cc1ccc(/C=N/OC(=O)CP(C)C)cc1

Atoms in the order of the SMILES: C18, C20, C12, C19, C6, C7, N23, O27, C10, O16, C28, P8, C11, C24, C22, C14